Tautomeric equilibria (calculated, gas phase, 298.15 K, ±0.4 kcal/mol):

tautomer A: tautomer B, ΔH (A to B) (kcal/mol), ΔG (A to B) (kcal/mol), B at equilibrium (%)
C#CCCNC=CC(=O)O: C#CCCN=CCC(=O)O, 5.2, 5.0, <1
C#CCCN=CC=C(O)O: C#CCCN=CCC(=O)O, -7.9, -8.6, >99
C=C(O)C=NC=C(C)C: C=C(C)C=NCC(C)=O, -1.9, -2.6, 99
CC(=O)C=NC=C(C)C: C=C(C)C=NCC(C)=O, 3.6, 3.9, <1
C=C(C)C=NCC(=C)O: C=C(C)C=NCC(C)=O, -10.1, -10.9, >99
C=C(C)C=NC=C(C)O: C=C(C)C=NCC(C)=O, -0.2, -1.0, 84
C=C(C)C=NCOC(=C)O: C=C(C)C=NCOC(C)=O, -25.8, -27.0, >99